Vibrations, computed (gas phase, harmonic):

C[Si](C)(C)[C@@H]1C[C@H](NC(=O)c2ccc([N+](=O)[O-])cc2)[C@@H]1C(F)F, C15H20F2N2O3Si:

Harmonic vibrations (cm^-1): 1, 20, 26, 38, 51, 58, 82, 86, 101, 109, 139, 148, 154, 158, 167, 185, 189, 208, 210, 216, 238, 256, 285, 297, 333, 347, 385, 417, 439, 456, 493, 512, 517, 533, 545, 615, 637, 646, 680, 682, 690, 702, 703, 724, 732, 752, 770, 777, 796, 848, 854, 859, 863, 867, 873, 886, 892, 944, 949, 988, 989, 1008, 1030, 1033, 1054, 1102, 1110, 1119, 1132, 1138, 1182, 1184, 1198, 1220, 1242, 1257, 1278, 1286, 1288, 1290, 1295, 1298, 1323, 1346, 1363, 1384, 1389, 1408, 1432, 1434, 1458, 1460, 1463, 1470, 1473, 1479, 1499, 1525, 1555, 1587, 1649, 1654, 1734, 3020, 3024, 3029, 3032, 3059, 3086, 3098, 3104, 3106, 3107, 3110, 3118, 3122, 3132, 3137, 3194, 3215, 3237, 3237, 3640
Zero-point energy: 211.2 kcal/mol
Entropy at 298.15 K (vibrations below 60 cm^-1 counted as 60): 696.7 J/(mol K)
Rotational constants (GHz): 0.635, 0.083, 0.082

C[Si](C)(C)[C@@H]1C[C@H](NC(=O)c2ccc([N+](=O)[O-])cc2)[C@H]1C(F)F, C15H20F2N2O3Si:

Harmonic vibrations (cm^-1): 14, 20, 27, 33, 52, 56, 65, 79, 98, 112, 118, 144, 150, 160, 169, 172, 181, 196, 203, 215, 234, 258, 268, 293, 320, 350, 388, 418, 435, 442, 463, 493, 514, 536, 549, 557, 635, 636, 676, 682, 689, 701, 703, 721, 732, 747, 764, 780, 796, 850, 855, 859, 863, 867, 885, 889, 893, 946, 964, 989, 1007, 1008, 1034, 1066, 1082, 1089, 1115, 1120, 1133, 1139, 1160, 1182, 1195, 1203, 1248, 1252, 1275, 1281, 1287, 1290, 1297, 1308, 1322, 1345, 1358, 1382, 1385, 1420, 1428, 1433, 1457, 1460, 1461, 1470, 1472, 1478, 1496, 1520, 1548, 1587, 1649, 1654, 1727, 3022, 3024, 3028, 3029, 3058, 3068, 3095, 3102, 3106, 3108, 3109, 3110, 3122, 3124, 3142, 3192, 3214, 3236, 3237, 3640
Zero-point energy: 210.9 kcal/mol
Entropy at 298.15 K (vibrations below 60 cm^-1 counted as 60): 705.6 J/(mol K)
Rotational constants (GHz): 0.492, 0.087, 0.081

COCN(C)/C=C/Cc1ccccc1, C12H17NO:

Harmonic vibrations (cm^-1): 24, 33, 51, 69, 88, 148, 174, 179, 227, 230, 258, 292, 335, 362, 411, 417, 463, 494, 516, 608, 629, 662, 712, 770, 778, 816, 860, 901, 930, 937, 950, 976, 987, 1004, 1012, 1023, 1050, 1064, 1098, 1106, 1135, 1151, 1171, 1185, 1197, 1201, 1221, 1233, 1248, 1308, 1334, 1336, 1352, 1361, 1390, 1419, 1421, 1463, 1480, 1487, 1490, 1496, 1499, 1502, 1518, 1524, 1533, 1632, 1654, 1713, 2999, 3000, 3016, 3021, 3048, 3072, 3078, 3111, 3134, 3141, 3168, 3171, 3171, 3175, 3184, 3193, 3206
Zero-point energy: 169.0 kcal/mol
Entropy at 298.15 K (vibrations below 60 cm^-1 counted as 60): 501.3 J/(mol K)
Rotational constants (GHz): 1.111, 0.385, 0.336

COc1ccc([C@H]2C=C[C@@H](B(O)O)C=C2)cc1, C13H15BO3:

Harmonic vibrations (cm^-1): 23, 37, 52, 77, 98, 102, 149, 184, 211, 257, 267, 289, 340, 371, 385, 425, 455, 470, 510, 542, 564, 579, 586, 595, 622, 645, 675, 686, 735, 761, 804, 830, 838, 844, 880, 909, 922, 958, 979, 990, 997, 1000, 1005, 1030, 1037, 1052, 1083, 1100, 1128, 1168, 1183, 1184, 1194, 1212, 1214, 1221, 1271, 1289, 1334, 1336, 1346, 1358, 1367, 1398, 1437, 1442, 1454, 1480, 1506, 1518, 1551, 1628, 1661, 1672, 1719, 3001, 3021, 3037, 3089, 3148, 3156, 3157, 3167, 3170, 3177, 3180, 3204, 3218, 3811, 3851
Zero-point energy: 163.8 kcal/mol
Entropy at 298.15 K (vibrations below 60 cm^-1 counted as 60): 522.6 J/(mol K)
Rotational constants (GHz): 0.877, 0.262, 0.223

Fc1ccc(/C=C/C=C/C=C/Cl)cc1, C12H10ClF:

Harmonic vibrations (cm^-1): 23, 40, 43, 92, 122, 159, 190, 208, 258, 270, 348, 380, 406, 420, 425, 450, 525, 544, 587, 647, 721, 788, 794, 824, 831, 857, 863, 874, 894, 933, 955, 972, 975, 1018, 1032, 1114, 1158, 1169, 1179, 1210, 1238, 1264, 1273, 1312, 1317, 1325, 1326, 1338, 1370, 1446, 1550, 1615, 1637, 1652, 1669, 1677, 3142, 3144, 3150, 3159, 3176, 3183, 3196, 3210, 3217, 3218
Zero-point energy: 114.5 kcal/mol
Entropy at 298.15 K (vibrations below 60 cm^-1 counted as 60): 483.8 J/(mol K)
Rotational constants (GHz): 4.067, 0.124, 0.121

C#Cc1cccc(/C=C/CSC)c1, C12H12S:

Harmonic vibrations (cm^-1): 14, 51, 72, 86, 118, 139, 163, 185, 256, 265, 300, 352, 365, 427, 469, 474, 535, 600, 626, 632, 660, 695, 708, 745, 761, 806, 845, 874, 918, 926, 939, 980, 987, 998, 1005, 1015, 1086, 1112, 1180, 1186, 1191, 1253, 1264, 1307, 1326, 1347, 1349, 1357, 1448, 1467, 1474, 1492, 1523, 1625, 1644, 1700, 2166, 3042, 3050, 3108, 3129, 3137, 3148, 3167, 3186, 3188, 3201, 3212, 3463
Zero-point energy: 125.1 kcal/mol
Entropy at 298.15 K (vibrations below 60 cm^-1 counted as 60): 485.4 J/(mol K)
Rotational constants (GHz): 1.764, 0.260, 0.244